## Calculated electron affinities of radicals (isolated molecules, 298.15 K, from a machine-learned potential, ±2 kJ/mol)

radical: anion | electron affinity (kJ/mol)
[CH2]C(=O)NCS(=O)(=O)NCCO: [CH2-]C(=O)NCS(=O)(=O)NCCO | 248
CC(=O)[N]CS(=O)(=O)NCCO: CC(=O)[N-]CS(=O)(=O)NCCO | 367
CC(=O)N[CH]S(=O)(=O)NCCO: CC(=O)N[CH-]S(=O)(=O)NCCO | 240
CC(=O)NCS(=O)(=O)[N]CCO: CC(=O)NCS(=O)(=O)[N-]CCO | 346
C1C[N]C2CCCC2C1: C1C[N-]C2CCCC2C1 | 86